Electron affinities of radicals (computed, gas phase, 298.15 K, machine-learned potential, ±0.6 kcal/mol)

| radical | anion | electron affinity (kcal/mol) |
| --- | --- | --- |
| COC(=O)[CH]OS(=O)(=O)c1ccccc1 | COC(=O)[CH-]OS(=O)(=O)c1ccccc1 | 53.5 |